Calculated positions (Å), relaxed molecules. Atoms in the order of the SMILES, hydrogens last

NC(=O)c1ccc(C2CC2)[nH]1

Bonds of each atom but hydrogen, with their lengths:
N1: C2 1.360, H12 1.001, H13 1.003
C2: N1 1.360, O3 1.223, C4 1.466
O3: C2 1.223
C4: C2 1.466, C5 1.381, N11 1.367
C5: C4 1.381, C6 1.414, H14 1.077
C6: C5 1.414, C7 1.382, H15 1.077
C7: C6 1.382, C8 1.474, N11 1.362
C8: C7 1.474, C9 1.500, C10 1.510, H16 1.082
C9: C8 1.500, C10 1.500, H17 1.080, H18 1.078
C10: C8 1.510, C9 1.500, H19 1.079, H20 1.079
N11: C4 1.367, C7 1.362, H21 1.007

Double bond: C2=O3
Aromatic bonds: C4:C5, C4:N11, C5:C6, C6:C7, C7:N11

Angles: N1–C2–O3 123°, N1–C2–C4 116°, O3–C2–C4 121°, C2–C4–C5 135°, C2–C4–N11 118°, C5–C4–N11 108°, C4–C5–C6 107°, C5–C6–C7 108°, C6–C7–C8 131°, C6–C7–N11 107°, C8–C7–N11 122°, C7–C8–C9 119°, C7–C8–C10 120°, C9–C8–C10 60°, C8–C9–C10 60°, C8–C10–C9 60°, C4–N11–C7 110°

21
NC(=O)c1ccc(C2CC2)[nH]1
N 1.940 -3.429 0.597
C 1.173 -2.685 -0.244
O 0.924 -3.033 -1.390
C 0.627 -1.440 0.304
C 0.727 -0.787 1.517
C -0.032 0.402 1.413
C -0.574 0.445 0.142
C -1.454 1.439 -0.499
C -1.261 2.892 -0.178
C -0.885 2.377 -1.536
N -0.163 -0.678 -0.510
H 2.259 -3.053 1.468
H 2.416 -4.220 0.206
H 1.274 -1.123 2.382
H -0.181 1.146 2.177
H -2.475 1.121 -0.664
H -0.456 3.141 0.497
H -2.141 3.508 -0.092
H -1.515 2.640 -2.372
H 0.166 2.281 -1.761
H -0.370 -0.944 -1.459

C#C[C@](N)(C#N)CCC(C)=O

Bonds of each atom but hydrogen, with their lengths:
C1: C2 1.204, H12 1.061
C2: C1 1.204, C3 1.475
C3: C2 1.475, N4 1.462, C5 1.482, C7 1.543
N4: C3 1.462, H13 1.014, H14 1.011
C5: C3 1.482, N6 1.156
N6: C5 1.156
C7: C3 1.543, C8 1.518, H15 1.090, H16 1.088
C8: C7 1.518, C9 1.517, H17 1.094, H18 1.090
C9: C8 1.517, C10 1.503, O11 1.212
C10: C9 1.503, H19 1.091, H20 1.086, H21 1.090
O11: C9 1.212

Double bond: C9=O11
Triple bonds: C1#C2, C5#N6

Angles: C1–C2–C3 178°, C2–C3–N4 114°, C2–C3–C5 109°, C2–C3–C7 109°, N4–C3–C5 107°, N4–C3–C7 109°, C5–C3–C7 109°, C3–C5–N6 178°, C3–C7–C8 112°, C7–C8–C9 113°, C8–C9–C10 116°, C8–C9–O11 122°, C10–C9–O11 122°

21
C#C[C@](N)(C#N)CCC(C)=O
C 2.273 0.769 -3.039
C 1.807 0.526 -1.956
C 1.188 0.258 -0.644
N 0.574 1.434 -0.030
C 2.239 -0.220 0.285
N 3.036 -0.616 1.022
C 0.127 -0.851 -0.798
C -0.631 -1.112 0.491
C -1.773 -0.141 0.724
C -2.246 -0.008 2.144
O -2.284 0.474 -0.187
H 2.689 0.981 -3.992
H -0.221 1.719 -0.592
H 1.235 2.199 -0.012
H -0.569 -0.531 -1.574
H 0.632 -1.749 -1.147
H -1.084 -2.107 0.457
H 0.033 -1.110 1.356
H -1.486 0.537 2.705
H -3.186 0.534 2.178
H -2.354 -0.988 2.608

CC(=O)N[C@H](O)/C=C/C(=O)[Si](C)(C)C

Bonds of each atom but hydrogen, with their lengths:
C1: C2 1.504, H15 1.087, H16 1.089, H17 1.087
C2: C1 1.504, O3 1.221, N4 1.364
O3: C2 1.221
N4: C2 1.364, C5 1.452, H18 1.006
C5: N4 1.452, O6 1.399, C7 1.494, H19 1.094
O6: C5 1.399, H20 0.964
C7: C5 1.494, C8 1.336, H21 1.083
C8: C7 1.336, C9 1.482, H22 1.083
C9: C8 1.482, O10 1.227, Si11 1.932
O10: C9 1.227
Si11: C9 1.932, C12 1.857, C13 1.869, C14 1.871
C12: Si11 1.857, H23 1.089, H24 1.090, H25 1.091
C13: Si11 1.869, H26 1.091, H27 1.090, H28 1.092
C14: Si11 1.871, H29 1.092, H30 1.091, H31 1.090

Double bonds: C2=O3, C7=C8, C9=O10

Angles: C1–C2–O3 122°, C1–C2–N4 117°, O3–C2–N4 121°, C2–N4–C5 118°, N4–C5–O6 112°, N4–C5–C7 109°, O6–C5–C7 110°, C5–C7–C8 124°, C7–C8–C9 123°, C8–C9–O10 118°, C8–C9–Si11 125°, O10–C9–Si11 117°, C9–Si11–C12 105°, C9–Si11–C13 110°, C9–Si11–C14 110°, C12–Si11–C13 111°, C12–Si11–C14 110°, C13–Si11–C14 111°

31
CC(=O)N[C@H](O)/C=C/C(=O)[Si](C)(C)C
C -2.701 3.479 2.300
C -2.939 2.065 1.845
O -4.034 1.530 1.914
N -1.865 1.403 1.327
C -2.020 -0.004 1.002
O -2.321 -0.780 2.127
C -0.757 -0.486 0.365
C -0.012 -1.491 0.835
C 1.247 -1.924 0.184
O 1.880 -2.845 0.690
Si 1.981 -1.134 -1.419
C 3.565 -2.051 -1.732
C 0.797 -1.366 -2.847
C 2.331 0.683 -1.143
H -1.664 3.788 2.199
H -3.331 4.141 1.708
H -3.009 3.567 3.339
H -0.942 1.748 1.530
H -2.842 -0.061 0.283
H -3.193 -0.487 2.415
H -0.464 0.051 -0.529
H -0.308 -2.030 1.726
H 3.377 -3.115 -1.868
H 4.247 -1.945 -0.888
H 4.060 -1.670 -2.627
H 1.255 -1.012 -3.772
H -0.139 -0.825 -2.710
H 0.555 -2.422 -2.981
H 2.888 1.085 -1.992
H 2.938 0.831 -0.249
H 1.423 1.276 -1.035